## Reaction enthalpies from bond strengths, computed (isolated molecules, 298.15 K, bond dissociation enthalpies in kcal/mol, ±0.5 kcal/mol)

COP(=O)(CC(=O)OC[N+](=O)[O-])OC + Cl (hydrogen chloride) -> COP(=O)(OC)C(Cl)C(=O)OC[N+](=O)[O-] + [H][H] (hydrogen); broken C-H in COP(=O)(CC(=O)OC[N+](=O)[O-])OC 98.3, Cl-H in Cl (hydrogen chloride) 103.0; formed C-Cl in COP(=O)(OC)C(Cl)C(=O)OC[N+](=O)[O-] 72.5, H-H in [H][H] (hydrogen) 104.1; ΔH 201.3 - 176.6 = 24.7 kcal/mol

N#CCOC(=O)NCC=O + C (methane) -> CNCC=O + N#CCOC=O; broken N-C in N#CCOC(=O)NCC=O 104.6, C-H in C (methane) 104.7; formed N-C in CNCC=O 81.6, C-H in N#CCOC=O 100.6; ΔH 209.3 - 182.2 = 27.1 kcal/mol

O=C(O)C1CCNN1 + Cl (hydrogen chloride) -> O=C(O)C1(Cl)CCNN1 + [H][H] (hydrogen); broken C-H in O=C(O)C1CCNN1 82.0, Cl-H in Cl (hydrogen chloride) 103.0; formed C-Cl in O=C(O)C1(Cl)CCNN1 65.0, H-H in [H][H] (hydrogen) 104.1; ΔH 185.0 - 169.1 = 15.9 kcal/mol